Conformers of O/N=C\[C@@H]1CCN[C@@H](/C=N/O)O1, computed (gas phase, atoms numbered as in the SMILES, hydrogens last, ±0.1 kcal/mol)

conformer: shape, relative energy (kcal/mol)
1: H13-O1-N2-C3 -177°; N2-C3-C4-C5 -76°; N7-C8-C9-N10 135°; C9-N10-O11-H23 -180°; C3 on C4 equatorial; C9 on C8 axial, 0.00
2: H13-O1-N2-C3 -177°; N2-C3-C4-C5 -73°; N7-C8-C9-N10 -119°; C9-N10-O11-H23 -180°; C3 on C4 axial; C9 on C8 equatorial, 0.34
3: H13-O1-N2-C3 -177°; N2-C3-C4-C5 -74°; N7-C8-C9-N10 4°; C9-N10-O11-H23 179°; C3 on C4 axial; C9 on C8 equatorial, 0.65